Calculated positions (Å) and forces (kJ/mol/Å, ±0.9), distorted molecules. Atoms in the order of the SMILES, hydrogens last

CC(=O)/C=N/O:

Energy above the relaxed shape: 36.4 kJ/mol

| atom | x (Å) | y (Å) | z (Å) | Fx (kJ/mol/Å) | Fy (kJ/mol/Å) | Fz (kJ/mol/Å) |
| --- | --- | --- | --- | --- | --- | --- |
| C1 | -0.595 | 0.190 | -1.512 | 305.6 | 219.8 | 474.0 |
| C2 | -0.551 | -0.848 | -0.427 | 5.4 | 3.4 | 8.4 |
| O3 | -1.068 | -1.941 | -0.534 | 0.5 | 4.9 | -4.2 |
| C4 | 0.157 | -0.523 | 0.837 | 0.6 | -0.6 | 1.9 |
| N5 | 0.693 | 0.629 | 0.963 | 0.6 | 1.3 | 0.2 |
| O6 | 1.305 | 0.764 | 2.198 | -1.4 | -2.7 | -0.8 |
| H7 | 0.417 | 0.461 | -1.808 | 4.0 | 3.3 | 7.1 |
| H8 | -1.077 | -0.161 | -2.257 | -320.6 | -232.5 | -494.1 |
| H9 | -1.071 | 1.096 | -1.142 | 4.8 | 2.3 | 6.3 |
| H10 | 0.197 | -1.275 | 1.616 | -0.2 | -1.1 | 1.4 |
| H11 | 1.659 | 1.656 | 2.168 | 0.9 | 1.8 | -0.1 |

CCO/C=C/[SiH3]:

Energy above the relaxed shape: 79.7 kJ/mol

| atom | x (Å) | y (Å) | z (Å) | Fx (kJ/mol/Å) | Fy (kJ/mol/Å) | Fz (kJ/mol/Å) |
| --- | --- | --- | --- | --- | --- | --- |
| C1 | 0.020 | 0.320 | 2.959 | 168.2 | -488.7 | 13.5 |
| C2 | -0.121 | 0.456 | 1.542 | 138.6 | -38.0 | -332.5 |
| O3 | 0.312 | -0.804 | 0.854 | 6.1 | 74.9 | 21.7 |
| C4 | 0.311 | -0.802 | -0.512 | 24.6 | -163.9 | 103.9 |
| C5 | -0.054 | 0.168 | -1.331 | -81.3 | 180.0 | 118.7 |
| Si6 | -0.100 | -0.157 | -3.073 | 79.9 | 130.1 | -236.0 |
| H7 | -0.499 | -0.548 | 3.314 | -104.8 | -26.6 | 19.6 |
| H8 | -0.222 | 1.110 | 3.487 | -138.1 | 384.0 | 226.1 |
| H9 | 1.002 | 0.003 | 3.284 | 71.0 | 46.0 | -42.5 |
| H10 | -1.119 | 0.601 | 1.193 | -78.7 | 39.4 | 0.0 |
| H11 | 0.528 | 1.273 | 1.173 | -36.4 | -31.5 | -9.8 |
| H12 | 0.608 | -1.800 | -0.943 | -15.3 | 103.0 | 87.3 |
| H13 | -0.440 | 1.122 | -0.891 | 47.1 | -84.1 | -54.9 |
| H14 | 0.823 | 0.789 | -3.889 | -67.7 | -44.2 | 64.0 |
| H15 | 0.413 | -1.446 | -3.452 | 16.4 | -84.7 | 17.8 |
| H16 | -1.428 | -0.011 | -3.673 | -29.5 | 4.3 | 3.2 |

NCCC(=O)OC(=O)Cc1ccc(F)cc1:

Energy above the relaxed shape: 542.9 kJ/mol

| atom | x (Å) | y (Å) | z (Å) | Fx (kJ/mol/Å) | Fy (kJ/mol/Å) | Fz (kJ/mol/Å) |
| --- | --- | --- | --- | --- | --- | --- |
| N1 | 3.591 | -0.695 | 1.935 | 34.1 | 457.1 | -723.6 |
| C2 | 2.815 | -1.318 | 0.729 | 691.3 | 24.6 | -19.4 |
| C3 | 1.426 | -1.296 | 0.956 | -68.1 | 19.3 | 598.2 |
| C4 | 0.890 | 0.071 | 1.170 | 373.4 | -241.1 | -430.0 |
| O5 | 0.250 | 0.399 | 2.057 | -331.6 | 237.5 | 404.5 |
| O6 | 1.301 | 0.765 | 0.077 | -300.0 | 213.9 | 57.2 |
| C7 | 0.520 | 2.091 | -0.112 | 700.6 | -55.5 | -70.8 |
| O8 | 1.351 | 2.886 | -0.503 | -259.5 | -17.8 | 37.0 |
| C9 | -0.876 | 2.146 | 0.106 | -320.8 | 75.8 | 23.0 |
| C10 | -1.645 | 0.956 | -0.627 | 19.6 | 229.2 | 698.3 |
| C11 | -2.372 | 0.169 | 0.389 | -85.2 | -287.0 | -1870.0 |
| C12 | -3.001 | -0.979 | -0.421 | 38.0 | 257.2 | 1031.9 |
| C13 | -2.899 | -1.101 | -1.692 | 104.6 | 136.6 | -208.7 |
| F14 | -3.588 | -2.004 | -2.234 | -219.9 | -362.6 | -235.1 |
| C15 | -2.201 | -0.265 | -2.488 | 107.1 | 227.1 | -488.9 |
| C16 | -1.585 | 0.896 | -1.971 | -89.8 | -253.2 | -60.7 |
| H17 | 4.551 | -0.451 | 1.534 | -170.5 | -101.3 | 170.5 |
| H18 | 3.466 | -1.300 | 2.601 | 44.6 | -383.7 | 468.0 |
| H19 | 3.225 | -0.726 | -0.195 | -124.6 | -108.9 | 151.4 |
| H20 | 3.306 | -2.351 | 0.683 | -126.7 | 94.2 | -52.9 |
| H21 | 0.966 | -1.612 | 0.165 | -287.4 | -228.6 | -438.2 |
| H22 | 1.125 | -1.908 | 1.887 | 46.7 | 68.8 | -143.4 |
| H23 | -1.139 | 2.243 | 1.231 | 57.8 | -46.0 | -188.7 |
| H24 | -1.172 | 3.117 | -0.363 | 7.2 | -61.4 | 36.0 |
| H25 | -2.266 | 0.197 | 1.272 | 113.9 | 61.2 | 1137.6 |
| H26 | -3.530 | -1.668 | 0.277 | 10.9 | 14.9 | -128.8 |
| H27 | -2.271 | -0.429 | -3.683 | 23.6 | 26.7 | 295.5 |
| H28 | -1.037 | 1.641 | -2.508 | 10.5 | 3.2 | -49.9 |

CC(=O)O/C=C\N(C)CS:

Energy above the relaxed shape: 101.0 kJ/mol

| atom | x (Å) | y (Å) | z (Å) | Fx (kJ/mol/Å) | Fy (kJ/mol/Å) | Fz (kJ/mol/Å) |
| --- | --- | --- | --- | --- | --- | --- |
| C1 | 2.423 | -0.657 | 2.357 | 297.4 | -128.7 | -272.0 |
| C2 | 1.423 | 0.335 | 2.232 | -211.8 | 244.6 | 22.0 |
| O3 | 1.104 | 1.158 | 3.075 | 33.2 | -106.7 | -112.1 |
| O4 | 0.858 | 0.282 | 0.969 | 11.1 | 12.7 | 53.5 |
| C5 | -0.120 | 1.209 | 0.744 | -292.9 | -16.4 | -380.0 |
| C6 | -0.974 | 1.226 | -0.403 | 390.9 | -165.2 | 221.5 |
| N7 | -0.793 | 0.406 | -1.541 | -198.0 | 118.1 | -30.6 |
| C8 | -2.007 | 0.333 | -2.357 | -118.4 | 128.7 | 148.5 |
| C9 | -0.171 | -0.846 | -1.473 | 189.5 | -59.6 | -80.4 |
| S10 | -0.884 | -2.157 | -0.492 | -109.9 | -261.0 | -337.5 |
| H11 | 2.105 | -1.655 | 2.112 | -54.1 | -36.6 | 28.3 |
| H12 | 3.203 | -0.511 | 1.491 | -117.4 | 9.1 | 161.8 |
| H13 | 2.901 | -0.586 | 3.283 | 67.2 | -9.1 | 123.8 |
| H14 | -0.301 | 1.910 | 1.489 | -9.8 | 91.1 | 116.0 |
| H15 | -1.692 | 2.001 | -0.507 | -34.2 | 41.7 | 11.3 |
| H16 | -2.413 | 1.355 | -2.473 | 25.5 | -40.3 | -4.0 |
| H17 | -2.820 | -0.245 | -1.854 | 58.8 | 5.4 | -41.6 |
| H18 | -1.800 | -0.039 | -3.321 | 29.8 | -58.6 | -94.9 |
| H19 | 0.837 | -0.715 | -1.105 | 20.3 | 1.2 | -3.5 |
| H20 | -0.083 | -1.266 | -2.513 | -18.6 | 36.3 | 98.4 |
| H21 | -0.795 | -1.627 | 0.601 | 41.6 | 193.2 | 371.3 |

O=C/C=C/CC=O:

Energy above the relaxed shape: 27.2 kJ/mol

| atom | x (Å) | y (Å) | z (Å) | Fx (kJ/mol/Å) | Fy (kJ/mol/Å) | Fz (kJ/mol/Å) |
| --- | --- | --- | --- | --- | --- | --- |
| O1 | -0.371 | 0.495 | 3.540 | -52.9 | -58.3 | 410.4 |
| C2 | -0.327 | 0.835 | 2.427 | 86.7 | 26.6 | -355.8 |
| C3 | 0.068 | -0.093 | 1.374 | 14.3 | 47.6 | -294.1 |
| C4 | 0.182 | 0.365 | 0.062 | -1.4 | -257.8 | 235.5 |
| C5 | 0.538 | -0.564 | -1.072 | -81.7 | 129.4 | -30.7 |
| C6 | -0.440 | -0.426 | -2.240 | 55.4 | 39.4 | 45.4 |
| O7 | -1.348 | 0.362 | -2.275 | -22.3 | 9.0 | 7.9 |
| H8 | -0.489 | 1.853 | 2.057 | -28.7 | 49.0 | 19.8 |
| H9 | 0.238 | -1.143 | 1.641 | -2.5 | 47.5 | -11.4 |
| H10 | -0.044 | 1.376 | -0.163 | -10.8 | 78.7 | -19.0 |
| H11 | 0.548 | -1.599 | -0.810 | 12.4 | -65.6 | 46.6 |
| H12 | 1.520 | -0.309 | -1.459 | 27.2 | -4.0 | -19.3 |
| H13 | -0.227 | -1.061 | -3.096 | 4.3 | -41.3 | -35.1 |

NC[C@H]1CC[C@@H](c2ccc(Cl)cc2)C1=O:

Energy above the relaxed shape: 223.7 kJ/mol

| atom | x (Å) | y (Å) | z (Å) | Fx (kJ/mol/Å) | Fy (kJ/mol/Å) | Fz (kJ/mol/Å) |
| --- | --- | --- | --- | --- | --- | --- |
| N1 | -1.689 | 2.300 | 0.226 | 391.6 | -240.7 | 146.4 |
| C2 | -1.910 | 1.747 | 1.597 | -367.0 | 610.2 | 88.3 |
| C3 | -1.302 | 0.502 | 1.865 | 17.9 | -330.2 | -108.2 |
| C4 | -1.921 | -0.660 | 0.966 | 633.4 | 55.8 | 125.7 |
| C5 | -0.703 | -1.761 | 1.033 | -70.9 | 494.3 | -543.1 |
| C6 | 0.585 | -0.825 | 0.890 | 10.8 | -193.4 | 228.7 |
| C7 | 1.126 | -0.748 | -0.474 | -57.4 | 208.5 | -105.6 |
| C8 | 2.360 | -1.264 | -0.796 | 101.8 | -146.3 | 98.7 |
| C9 | 2.895 | -1.194 | -2.056 | 120.1 | 55.4 | -185.3 |
| C10 | 2.183 | -0.430 | -3.033 | 373.4 | -243.9 | -31.1 |
| Cl11 | 2.869 | -0.292 | -4.676 | -43.1 | -5.6 | 101.7 |
| C12 | 1.033 | 0.126 | -2.727 | -359.8 | 285.8 | -91.4 |
| C13 | 0.477 | 0.049 | -1.442 | 196.9 | -202.7 | -12.8 |
| C14 | 0.149 | 0.490 | 1.537 | 294.4 | 190.8 | -57.1 |
| O15 | 0.944 | 1.448 | 1.690 | -208.8 | -207.8 | -18.7 |
| H16 | -2.275 | 3.020 | -0.014 | -168.2 | 186.7 | -21.4 |
| H17 | -0.714 | 2.680 | 0.286 | -117.2 | -26.4 | -57.6 |
| H18 | -1.619 | 2.609 | 2.442 | -63.5 | -214.8 | -184.5 |
| H19 | -3.061 | 1.663 | 1.630 | 160.8 | -3.7 | 45.2 |
| H20 | -1.379 | 0.204 | 2.901 | -21.9 | 0.4 | 42.8 |
| H21 | -2.070 | -0.313 | -0.010 | -17.6 | 36.9 | -131.9 |
| H22 | -2.720 | -1.071 | 1.358 | -403.8 | -163.1 | 184.3 |
| H23 | -0.837 | -2.349 | 0.129 | 34.4 | -66.5 | 50.2 |
| H24 | -0.600 | -2.198 | 1.904 | -21.4 | -257.9 | 398.0 |
| H25 | 1.411 | -1.254 | 1.585 | -114.0 | 66.8 | -105.1 |
| H26 | 2.895 | -1.803 | 0.006 | -15.3 | 28.1 | -60.1 |
| H27 | 3.911 | -1.608 | -2.345 | -146.0 | 43.9 | 59.3 |
| H28 | 0.557 | 0.735 | -3.560 | 28.2 | -74.8 | 134.2 |
| H29 | -0.427 | 0.467 | -1.179 | -167.9 | 113.9 | 10.3 |